**Bond dissociation enthalpy by substituent (calculated, isolated molecules, 298.15 K, from a machine-learned potential, ±0.02 eV)**

substituent	molecule	product	bond dissociation enthalpy (eV)
dimethylamino	CC(C)c1c[nH]c(N(C)C)n1	CC(C)c1[c][nH]c(N(C)C)n1 + [H]	5.103
mercapto	CC(C)c1c[nH]c(S)n1	CC(C)c1[c][nH]c(S)n1 + [H]	5.188
ethyl	CCc1nc(C(C)C)c[nH]1	CCc1nc(C(C)C)[c][nH]1 + [H]	5.195
aminomethyl	CC(C)c1c[nH]c(CN)n1	CC(C)c1[c][nH]c(CN)n1 + [H]	5.197
isopropyl	CC(C)c1c[nH]c(C(C)C)n1	CC(C)c1[c][nH]c(C(C)C)n1 + [H]	5.200
hydroxymethyl	CC(C)c1c[nH]c(CO)n1	CC(C)c1[c][nH]c(CO)n1 + [H]	5.202
benzyl	CC(C)c1c[nH]c(Cc2ccccc2)n1	CC(C)c1[c][nH]c(Cc2ccccc2)n1 + [H]	5.203
cyclopropyl	CC(C)c1c[nH]c(C2CC2)n1	CC(C)c1[c][nH]c(C2CC2)n1 + [H]	5.205
vinyl	C=Cc1nc(C(C)C)c[nH]1	C=Cc1nc(C(C)C)[c][nH]1 + [H]	5.206
methyl	Cc1nc(C(C)C)c[nH]1	Cc1nc(C(C)C)[c][nH]1 + [H]	5.207
tert-butyl	CC(C)c1c[nH]c(C(C)(C)C)n1	CC(C)c1[c][nH]c(C(C)(C)C)n1 + [H]	5.207
acetoxy	CC(=O)Oc1nc(C(C)C)c[nH]1	CC(=O)Oc1nc(C(C)C)[c][nH]1 + [H]	5.216
methoxy	COc1nc(C(C)C)c[nH]1	COc1nc(C(C)C)[c][nH]1 + [H]	5.217
carbamoyl	CC(C)c1c[nH]c(C(N)=O)n1	CC(C)c1[c][nH]c(C(N)=O)n1 + [H]	5.221
bromo	CC(C)c1c[nH]c(Br)n1	CC(C)c1[c][nH]c(Br)n1 + [H]	5.223
methylsulfonyl	CC(C)c1c[nH]c(S(C)(=O)=O)n1	CC(C)c1[c][nH]c(S(C)(=O)=O)n1 + [H]	5.225
chloro	CC(C)c1c[nH]c(Cl)n1	CC(C)c1[c][nH]c(Cl)n1 + [H]	5.226
acetamido	CC(=O)Nc1nc(C(C)C)c[nH]1	CC(=O)Nc1nc(C(C)C)[c][nH]1 + [H]	5.229
cyano	CC(C)c1c[nH]c(C#N)n1	CC(C)c1[c][nH]c(C#N)n1 + [H]	5.236
trifluoromethyl	CC(C)c1c[nH]c(C(F)(F)F)n1	CC(C)c1[c][nH]c(C(F)(F)F)n1 + [H]	5.243

substituent	molecule	product	bond dissociation enthalpy (eV)
tert-butyl	CC(C)(C)c1cc(C(=O)O)[nH]n1	CC(C)(C)c1[c]c(C(=O)O)[nH]n1 + [H]	5.241
phenyl	O=C(O)c1cc(-c2ccccc2)n[nH]1	O=C(O)c1[c]c(-c2ccccc2)n[nH]1 + [H]	5.243
vinyl	C=Cc1cc(C(=O)O)[nH]n1	C=Cc1[c]c(C(=O)O)[nH]n1 + [H]	5.255
cyclopropyl	O=C(O)c1cc(C2CC2)n[nH]1	O=C(O)c1[c]c(C2CC2)n[nH]1 + [H]	5.259
H	O=C(O)c1ccn[nH]1	O=C(O)c1[c]cn[nH]1 + [H]	5.268
benzyl	O=C(O)c1cc(Cc2ccccc2)n[nH]1	O=C(O)c1[c]c(Cc2ccccc2)n[nH]1 + [H]	5.268
aminomethyl	NCc1cc(C(=O)O)[nH]n1	NCc1[c]c(C(=O)O)[nH]n1 + [H]	5.272
amino	Nc1cc(C(=O)O)[nH]n1	Nc1[c]c(C(=O)O)[nH]n1 + [H]	5.273
hydroxymethyl	O=C(O)c1cc(CO)n[nH]1	O=C(O)c1[c]c(CO)n[nH]1 + [H]	5.276
acetoxy	CC(=O)Oc1cc(C(=O)O)[nH]n1	CC(=O)Oc1[c]c(C(=O)O)[nH]n1 + [H]	5.290
methylthio	CSc1cc(C(=O)O)[nH]n1	CSc1[c]c(C(=O)O)[nH]n1 + [H]	5.294
mercapto	O=C(O)c1cc(S)n[nH]1	O=C(O)c1[c]c(S)n[nH]1 + [H]	5.296
methoxy	COc1cc(C(=O)O)[nH]n1	COc1[c]c(C(=O)O)[nH]n1 + [H]	5.321
bromo	O=C(O)c1cc(Br)n[nH]1	O=C(O)c1[c]c(Br)n[nH]1 + [H]	5.325
chloro	O=C(O)c1cc(Cl)n[nH]1	O=C(O)c1[c]c(Cl)n[nH]1 + [H]	5.329
trifluoromethyl	O=C(O)c1cc(C(F)(F)F)n[nH]1	O=C(O)c1[c]c(C(F)(F)F)n[nH]1 + [H]	5.331
methoxycarbonyl	COC(=O)c1cc(C(=O)O)[nH]n1	COC(=O)c1[c]c(C(=O)O)[nH]n1 + [H]	5.333
carbamoyl	NC(=O)c1cc(C(=O)O)[nH]n1	NC(=O)c1[c]c(C(=O)O)[nH]n1 + [H]	5.348
methylsulfonyl	CS(=O)(=O)c1cc(C(=O)O)[nH]n1	CS(=O)(=O)c1[c]c(C(=O)O)[nH]n1 + [H]	5.370
nitro	O=C(O)c1cc([N+](=O)[O-])n[nH]1	O=C(O)c1[c]c([N+](=O)[O-])n[nH]1 + [H]	5.377